Bond lengths and angles of N#CC[C@H](O)[C@@H](O)COc1ccccc1 (calculated, gas phase, atoms numbered as in the SMILES, hydrogens last):

{"bond": "N1#C2", "length_angstrom": 1.156}
{"bond": "C2-C3", "length_angstrom": 1.461}
{"bond": "C3-C4", "length_angstrom": 1.526}
{"bond": "C4-O5", "length_angstrom": 1.411}
{"bond": "C4-C6", "length_angstrom": 1.521}
{"bond": "C6-O7", "length_angstrom": 1.418}
{"bond": "C6-C8", "length_angstrom": 1.514}
{"bond": "C8-O9", "length_angstrom": 1.418}
{"bond": "O9-C10", "length_angstrom": 1.368}
{"bond": "C10:C11", "length_angstrom": 1.391}
{"bond": "C11:C12", "length_angstrom": 1.395}
{"bond": "C12:C13", "length_angstrom": 1.386}
{"bond": "C13:C14", "length_angstrom": 1.394}
{"bond": "C14:C15", "length_angstrom": 1.385}
{"bond": "C15:C10", "length_angstrom": 1.394}

{"angle": "N1-C2-C3", "value_degrees": 178.0}
{"angle": "C2-C3-C4", "value_degrees": 112.8}
{"angle": "C3-C4-O5", "value_degrees": 105.2}
{"angle": "C3-C4-C6", "value_degrees": 114.2}
{"angle": "O5-C4-C6", "value_degrees": 109.3}
{"angle": "C4-C6-O7", "value_degrees": 104.6}
{"angle": "C4-C6-C8", "value_degrees": 114.1}
{"angle": "O7-C6-C8", "value_degrees": 110.2}
{"angle": "C6-C8-O9", "value_degrees": 105.4}
{"angle": "C8-O9-C10", "value_degrees": 117.0}
{"angle": "O9-C10-C11", "value_degrees": 123.9}
{"angle": "O9-C10-C15", "value_degrees": 115.7}
{"angle": "C11-C10-C15", "value_degrees": 120.5}
{"angle": "C10-C11-C12", "value_degrees": 119.0}